**Enthalpies of isomers (calculated, gas phase, 298.15 K, ±0.2 kcal/mol)**

**C8H13NO4S**

isomer: ΔH relative to the lowest isomer listed (kcal/mol)
CC(=O)NC/C=C\C(=O)CS(C)(=O)=O: 2.0
CC(=O)NC/C=C/C(=O)CS(C)(=O)=O: 0.0

**C7H10O2**

CC/C=C\C(C=O)C=O: 0.7
CC/C=C/C(C=O)C=O: 0.0

**C13H24O**

C=C[C@@H](COC)C[C@H](C=C)C(C)(C)C: 1.4
C=C[C@@H](COC)C[C@@H](C=C)C(C)(C)C: 0.0

**C7H14OS**

CS[C@@H]1CCCC[C@@H]1O: 1.4
CS[C@@H]1CCCC[C@H]1O: 0.0